Computed isomers (gas phase, 298.15 K)

C9H12O3S2 (±0.2 kcal/mol)

| isomer | relative enthalpy (kcal/mol) |
| --- | --- |
| C[S@@](=O)[C@@H](c1ccccc1)S(C)(=O)=O | 0.0 |
| C[S@@](=O)[C@H](c1ccccc1)S(C)(=O)=O | 0.7 |

C3H6BClO2 (±0.17 kcal/mol)

| isomer | relative enthalpy (kcal/mol) |
| --- | --- |
| C/C(Cl)=C/B(O)O | 0.0 |
| C/C(Cl)=C\B(O)O | 1.9 |

C8H12O (±0.19 kcal/mol)

| isomer | relative enthalpy (kcal/mol) |
| --- | --- |
| C=C(C)/C=C\C=C\CO | 4.3 |
| C=C(C)/C=C/C=C/CO | 0.0 |
| C=C(C)/C=C\C=C/CO | 6.4 |
| C=C(C)/C=C/C=C\CO | 1.6 |

C12H22N6O2S (±0.3 kcal/mol)

| isomer | relative enthalpy (kcal/mol) |
| --- | --- |
| C[C@@H](c1c[nH]nn1)[C@H]1C[C@H](S(=O)(=O)N[C@H]2CCNCN2)C1 | 3.2 |
| C[C@@H](c1c[nH]nn1)[C@H]1C[C@@H](S(=O)(=O)N[C@@H]2CCNCN2)C1 | 1.5 |
| C[C@@H](c1c[nH]nn1)[C@H]1C[C@H](S(=O)(=O)N[C@@H]2CCNCN2)C1 | 1.2 |
| C[C@@H](c1c[nH]nn1)[C@H]1C[C@@H](S(=O)(=O)N[C@H]2CCNCN2)C1 | 0.0 |

C11H12N2O4 (±0.3 kcal/mol)

| isomer | relative enthalpy (kcal/mol) |
| --- | --- |
| C/N=C(/CCC(=O)O)c1ccc([N+](=O)[O-])cc1 | 0.0 |
| C/N=C(\CCC(=O)O)c1ccc([N+](=O)[O-])cc1 | 1.6 |

C10H12FNO (±0.6 kcal/mol)

| isomer | relative enthalpy (kcal/mol) |
| --- | --- |
| CC(=O)[C@@H](C)Nc1ccccc1F | 19.5 |
| CC(=O)c1cc(F)nc(C(C)C)c1 | 10.6 |
| CCNc1cc(F)ccc1C(C)=O | 13.2 |
| C#CNC(=O)[C@@H]1CC[C@H]2[C@@H]1C[C@@H]2F | 68.1 |
| CC(C)c1cc(F)cc(C(N)=O)c1 | 0.0 |

C11H16F3N3O (±0.3 kcal/mol)

| isomer | relative enthalpy (kcal/mol) |
| --- | --- |
| N#C[C@@H]1N[C@@H]2CC[C@@H](O)C[C@H]2[C@@H]1[C@@H](N)C(F)(F)F | 1.3 |
| N#C[C@@H]1N[C@@H]2CC[C@H](O)C[C@@H]2[C@H]1[C@H](N)C(F)(F)F | 0.7 |
| N#C[C@@H]1N[C@@H]2CC[C@@H](O)C[C@@H]2[C@H]1[C@@H](N)C(F)(F)F | 0.0 |
| N#C[C@@H]1N[C@@H]2CC[C@H](O)C[C@H]2[C@H]1[C@@H](N)C(F)(F)F | 2.1 |

C14H16ClNO4S (±0.3 kcal/mol)

| isomer | relative enthalpy (kcal/mol) |
| --- | --- |
| C[C@@H](CS(=O)(=O)c1ccco1)[C@@H]1Cc2nocc2C[C@@H]1Cl | 0.0 |
| C[C@@H](CS(=O)(=O)c1ccco1)[C@H]1Cc2nocc2C[C@@H]1Cl | 0.8 |
| C[C@@H](CS(=O)(=O)c1ccco1)[C@@H]1Cc2nocc2C[C@H]1Cl | 0.7 |
| C[C@@H](CS(=O)(=O)c1ccco1)[C@H]1Cc2nocc2C[C@H]1Cl | 0.3 |